# Calculated reaction enthalpies from bond strengths (gas phase, 298.15 K, bond dissociation enthalpies in kJ/mol, ±2 kJ/mol)

CS(=O)(=O)CC#CCC(=O)O + hydrogen chloride, Cl → CS(=O)(=O)C(Cl)C#CCC(=O)O + hydrogen, [H][H]: ΔH 89.8 kJ/mol
  broken: C-H in CS(=O)(=O)CC#CCC(=O)O 382.2, Cl-H in hydrogen chloride, Cl 431.1
  formed: C-Cl in CS(=O)(=O)C(Cl)C#CCC(=O)O 288.1, H-H in hydrogen, [H][H] 435.4

NCC1COC(CO)C1 + water, O → OCO + NCC1CCOC1: ΔH 45.5 kJ/mol
  broken: C-C in NCC1COC(CO)C1 352.8, O-H in water, O 496.4
  formed: C-O in OCO 412.8, C-H in NCC1CCOC1 390.9